# Calculated enthalpies of homolysis (isolated molecules, 298.15 K, ±2 kJ/mol)

## CC(=O)C1CCC(CO)CC1

{"bond": "O-H", "radicals_formed": "CC(=O)C1CCC(C[O])CC1 + [H]", "enthalpy_of_homolysis_kj_per_mol": 437.3}
{"bond": "C-H", "radicals_formed": "CC(=O)C1[CH]CC(CO)CC1 + [H]", "enthalpy_of_homolysis_kj_per_mol": 415.9}
{"bond": "C-H", "radicals_formed": "CC(=O)C1C[CH]C(CO)CC1 + [H]", "enthalpy_of_homolysis_kj_per_mol": 415.8}
{"bond": "C-H", "radicals_formed": "CC(=O)C1CC[C](CO)CC1 + [H]", "enthalpy_of_homolysis_kj_per_mol": 408.6}
{"bond": "C-H", "radicals_formed": "[CH2]C(=O)C1CCC(CO)CC1 + [H]", "enthalpy_of_homolysis_kj_per_mol": 401.6}
{"bond": "C-H", "radicals_formed": "CC(=O)C1CCC([CH]O)CC1 + [H]", "enthalpy_of_homolysis_kj_per_mol": 398.6}
{"bond": "C-O", "radicals_formed": "[CH2]C1CCC(C(C)=O)CC1 + [OH]", "enthalpy_of_homolysis_kj_per_mol": 395.1}
{"bond": "C-H", "radicals_formed": "CC(=O)[C]1CCC(CO)CC1 + [H]", "enthalpy_of_homolysis_kj_per_mol": 372.3}
{"bond": "C-C", "radicals_formed": "CC(=O)C1CC[CH]CC1 + [CH2]O", "enthalpy_of_homolysis_kj_per_mol": 360.0}
{"bond": "C-C", "radicals_formed": "[CH3] + O=[C]C1CCC(CO)CC1", "enthalpy_of_homolysis_kj_per_mol": 350.8}
{"bond": "C-C", "radicals_formed": "C[C]=O + OCC1CC[CH]CC1", "enthalpy_of_homolysis_kj_per_mol": 344.7}

## COc1cccc2cc(F)[nH]c12

{"bond": "C-F", "radicals_formed": "COc1cccc2c[c][nH]c12 + [F]", "enthalpy_of_homolysis_kj_per_mol": 543.1}
{"bond": "C-H", "radicals_formed": "COc1cccc2[c]c(F)[nH]c12 + [H]", "enthalpy_of_homolysis_kj_per_mol": 509.3}
{"bond": "C-H", "radicals_formed": "COc1cc[c]c2cc(F)[nH]c12 + [H]", "enthalpy_of_homolysis_kj_per_mol": 477.7}
{"bond": "C-H", "radicals_formed": "COc1[c]ccc2cc(F)[nH]c12 + [H]", "enthalpy_of_homolysis_kj_per_mol": 474.4}
{"bond": "C-H", "radicals_formed": "COc1c[c]cc2cc(F)[nH]c12 + [H]", "enthalpy_of_homolysis_kj_per_mol": 471.9}
{"bond": "C-O", "radicals_formed": "C[O] + Fc1cc2ccc[c]c2[nH]1", "enthalpy_of_homolysis_kj_per_mol": 430.7}
{"bond": "C-H", "radicals_formed": "[CH2]Oc1cccc2cc(F)[nH]c12 + [H]", "enthalpy_of_homolysis_kj_per_mol": 410.0}
{"bond": "N-H", "radicals_formed": "COc1cccc2c1[N]C(F)=C2 + [H]", "enthalpy_of_homolysis_kj_per_mol": 371.1}
{"bond": "C-O", "radicals_formed": "[CH3] + [O]c1cccc2cc(F)[nH]c12", "enthalpy_of_homolysis_kj_per_mol": 245.6}

## C=Cc1ccc2c(c1SC)NCCC2

{"bond": "C-C", "radicals_formed": "[CH]=C + CSc1[c]ccc2c1NCCC2", "enthalpy_of_homolysis_kj_per_mol": 482.7}
{"bond": "C-H", "radicals_formed": "C=Cc1[c]cc2c(c1SC)NCCC2 + [H]", "enthalpy_of_homolysis_kj_per_mol": 471.2}
{"bond": "C-H", "radicals_formed": "C=Cc1c[c]c2c(c1SC)NCCC2 + [H]", "enthalpy_of_homolysis_kj_per_mol": 468.9}
{"bond": "C-H", "radicals_formed": "[CH]=Cc1ccc2c(c1SC)NCCC2 + [H]", "enthalpy_of_homolysis_kj_per_mol": 462.8}
{"bond": "C-H", "radicals_formed": "C=[C]c1ccc2c(c1SC)NCCC2 + [H]", "enthalpy_of_homolysis_kj_per_mol": 428.3}
{"bond": "C-H", "radicals_formed": "C=Cc1ccc2c(c1SC)NC[CH]C2 + [H]", "enthalpy_of_homolysis_kj_per_mol": 418.3}
{"bond": "C-H", "radicals_formed": "[CH2]Sc1c(C=C)ccc2c1NCCC2 + [H]", "enthalpy_of_homolysis_kj_per_mol": 397.8}
{"bond": "N-H", "radicals_formed": "C=Cc1ccc2c(c1SC)[N]CCC2 + [H]", "enthalpy_of_homolysis_kj_per_mol": 378.8}
{"bond": "C-H", "radicals_formed": "C=Cc1ccc2c(c1SC)N[CH]CC2 + [H]", "enthalpy_of_homolysis_kj_per_mol": 372.7}
{"bond": "C-S", "radicals_formed": "C=Cc1[c]c2c(cc1)CCCN2 + C[S]", "enthalpy_of_homolysis_kj_per_mol": 367.1}
{"bond": "C-H", "radicals_formed": "C=Cc1ccc2c(c1SC)NCC[CH]2 + [H]", "enthalpy_of_homolysis_kj_per_mol": 350.0}
{"bond": "C-S", "radicals_formed": "C=Cc1ccc2c(c1[S])NCCC2 + [CH3]", "enthalpy_of_homolysis_kj_per_mol": 255.2}

## CC(CC(C)(C)C)c1ccnnc1

{"bond": "C-H", "radicals_formed": "CC(CC(C)(C)C)c1[c]cnnc1 + [H]", "enthalpy_of_homolysis_kj_per_mol": 463.2}
{"bond": "C-H", "radicals_formed": "CC(CC(C)(C)C)c1c[c]nnc1 + [H]", "enthalpy_of_homolysis_kj_per_mol": 454.4}
{"bond": "C-H", "radicals_formed": "CC(CC(C)(C)C)c1[c]nncc1 + [H]", "enthalpy_of_homolysis_kj_per_mol": 449.4}
{"bond": "C-H", "radicals_formed": "[CH2]C(CC(C)(C)C)c1ccnnc1 + [H]", "enthalpy_of_homolysis_kj_per_mol": 427.3}
{"bond": "C-H", "radicals_formed": "[CH2]C(C)(C)CC(C)c1ccnnc1 + [H]", "enthalpy_of_homolysis_kj_per_mol": 424.4}
{"bond": "C-C", "radicals_formed": "C[CH]CC(C)(C)C + [c]1ccnnc1", "enthalpy_of_homolysis_kj_per_mol": 417.0}
{"bond": "C-H", "radicals_formed": "CC([CH]C(C)(C)C)c1ccnnc1 + [H]", "enthalpy_of_homolysis_kj_per_mol": 412.4}
{"bond": "C-C", "radicals_formed": "[CH2]C(C)c1ccnnc1 + C[C](C)C", "enthalpy_of_homolysis_kj_per_mol": 357.6}
{"bond": "C-H", "radicals_formed": "C[C](CC(C)(C)C)c1ccnnc1 + [H]", "enthalpy_of_homolysis_kj_per_mol": 355.4}
{"bond": "C-C", "radicals_formed": "C[C](C)CC(C)c1ccnnc1 + [CH3]", "enthalpy_of_homolysis_kj_per_mol": 355.4}
{"bond": "C-C", "radicals_formed": "C[CH]c1ccnnc1 + [CH2]C(C)(C)C", "enthalpy_of_homolysis_kj_per_mol": 316.8}
{"bond": "C-C", "radicals_formed": "[CH3] + CC(C)(C)C[CH]c1ccnnc1", "enthalpy_of_homolysis_kj_per_mol": 313.1}